## Tautomeric equilibria, calculated (gas phase, 298.15 K, from a machine-learned potential, ±0.7 kcal/mol)

tautomer A,tautomer B,ΔH (A to B) (kcal/mol),ΔG (A to B) (kcal/mol),B at equilibrium (%)
O=C(CBr)Nc1cccc(CO)c1,OCc1cccc(N=C(O)CBr)c1,13.0,13.2,<1
O=C(CBr)Nc1cccc(CO)c1,OCc1cccc(NC(O)=CBr)c1,23.0,23.2,<1
O=C(CBr)Nc1cccc(Cc2ccccc2)c1,OC(=CBr)Nc1cccc(Cc2ccccc2)c1,22.2,22.5,<1
O=C(CBr)Nc1cccc(Cc2ccccc2)c1,OC(CBr)=Nc1cccc(Cc2ccccc2)c1,11.5,12.2,<1
O=C(CBr)Nc1cccc(F)c1,OC(=CBr)Nc1cccc(F)c1,23.0,23.0,<1
O=C(CBr)Nc1cccc(F)c1,OC(CBr)=Nc1cccc(F)c1,12.2,12.6,<1
O=C(CBr)Nc1cccc(S)c1,O=C(CBr)N=C1C=CCC(=S)C1,34.4,34.8,<1
O=C(CBr)Nc1cccc(S)c1,O=C(CBr)N=C1CC=CC(=S)C1,33.3,33.6,<1
O=C(CBr)Nc1cccc(S)c1,O=C(CBr)N=C1C=C(S)C=CC1,30.3,30.1,<1
O=C(CBr)Nc1cccc(S)c1,OC(=CBr)NC1=CC(=S)CC=C1,43.6,43.7,<1
O=C(CBr)Nc1cccc([N+](=O)[O-])c1,O=[N+]([O-])c1cccc(NC(O)=CBr)c1,23.0,23.2,<1
O=C(CBr)Nc1cccc([N+](=O)[O-])c1,O=[N+]([O-])c1cccc(N=C(O)CBr)c1,12.1,12.7,<1
O=C(CBr)Nc1ccccc1,OC(CBr)=Nc1ccccc1,12.6,12.8,<1
O=C(CBr)Nc1ccccc1,OC(=CBr)Nc1ccccc1,22.9,23.1,<1
O=C(CC(F)(F)F)Nc1cccc(C(F)(F)F)c1,OC(=CC(F)(F)F)Nc1cccc(C(F)(F)F)c1,20.3,20.4,<1
O=C(CC(F)(F)F)Nc1cccc(C(F)(F)F)c1,OC(CC(F)(F)F)=Nc1cccc(C(F)(F)F)c1,11.5,11.5,<1
O=C(CC(F)(F)F)Nc1cccc(C2CC2)c1,OC(=CC(F)(F)F)Nc1cccc(C2CC2)c1,20.1,20.1,<1
O=C(CC(F)(F)F)Nc1cccc(C2CC2)c1,OC(CC(F)(F)F)=Nc1cccc(C2CC2)c1,10.0,10.2,<1
O=C(CC(F)(F)F)Nc1cccc(CO)c1,OCc1cccc(NC(O)=CC(F)(F)F)c1,20.4,20.4,<1
O=C(CC(F)(F)F)Nc1cccc(CO)c1,OCc1cccc(N=C(O)CC(F)(F)F)c1,11.2,11.4,<1
O=C(CC(F)(F)F)Nc1cccc(Cl)c1,OC(CC(F)(F)F)=Nc1cccc(Cl)c1,10.7,10.9,<1
O=C(CC(F)(F)F)Nc1cccc(Cl)c1,OC(=CC(F)(F)F)Nc1cccc(Cl)c1,20.2,20.2,<1
O=C(CC(F)(F)F)Nc1cccc(O)c1,OC1=CC=CC(=NC(O)=CC(F)(F)F)C1,44.2,43.8,<1
O=C(CC(F)(F)F)Nc1cccc(O)c1,O=C1CC=CC(=NC(=O)CC(F)(F)F)C1,25.4,24.8,<1
O=C(CC(F)(F)F)Nc1cccc(O)c1,O=C1C=CCC(=NC(O)=CC(F)(F)F)C1,40.6,40.0,<1
O=C(CC(F)(F)F)Nc1cccc(O)c1,O=C1C=CC=C(N=C(O)CC(F)(F)F)C1,28.3,27.9,<1
O=C(CC(F)(F)F)Nc1cccc(S)c1,OC(CC(F)(F)F)=Nc1cccc(S)c1,11.1,11.2,<1
O=C(CC(F)(F)F)Nc1cccc(S)c1,O=C(CC(F)(F)F)N=C1C=CCC(S)=C1,27.4,27.4,<1
O=C(CC(F)(F)F)Nc1cccc(S)c1,OC(CC(F)(F)F)=NC1=CC=CC(=S)C1,34.2,34.4,<1
O=C(CC(F)(F)F)Nc1cccc(S)c1,OC(=CC(F)(F)F)N=C1C=CC=C(S)C1,44.3,44.0,<1